Geometry (calculated, gas phase, Å, at the energy minimum)

36
C13H18ClNO2S
Cl 3.8419 1.4889 -2.1074
H 2.0164 4.3554 -2.3514
C 1.0778 -1.2136 2.4254
C 1.1739 2.0231 -1.5956
H 1.9073 0.6421 -3.0979
H 1.9447 -0.8100 1.9210
H 2.3832 3.2949 -3.7256
O 0.6686 2.8059 -2.6441
H -1.4604 -2.2826 -0.0797
H 0.2626 -2.7850 5.3235
H -2.2409 -1.7516 2.0003
H -3.6377 -2.1176 -1.0756
C 2.1378 0.9188 -2.0734
H 1.0042 4.4122 -3.8131
C 0.5811 0.2972 0.0221
C -1.1003 -2.3574 3.7147
C -3.4145 -1.0679 -1.2905
C 1.5784 3.7633 -3.1589
N -0.3567 -0.6496 0.5277
H 2.1975 -1.7669 4.1588
C 0.1412 -2.3494 4.3426
C -0.1719 -1.2127 1.7990
C 1.2229 -1.7716 3.6910
H -0.6168 0.8727 -1.6817
H -0.8730 -1.2318 -1.3834
H -1.9565 -2.7916 4.2118
C -1.2632 -1.7876 2.4602
S 1.9400 -0.4999 -0.9753
C 0.0037 1.3390 -0.9171
C -1.2875 -1.2415 -0.3682
H 1.7169 2.6507 -0.8783
H -4.3296 -0.4879 -1.2282
H -3.0118 -0.9985 -2.3063
O -2.5126 -0.5310 -0.3471
H 1.0452 0.7867 0.8751
H -0.6118 2.0547 -0.3743
SMILES: COCN(c1ccccc1)[C@@H]1C[C@H](OC)[C@@H](Cl)S1

36
C13H18ClNO2S
C 2.0567 -1.0598 -1.8529
H 1.3865 -3.7145 -3.7002
H 1.3356 -0.1008 1.2073
S 1.3464 0.5692 -1.6535
C -0.0148 -1.5663 -0.6715
H 0.4848 -1.8336 0.2576
H 0.9323 -0.1587 4.0647
C 0.3811 0.3003 1.5684
C -1.2044 1.7846 0.4721
H 0.0981 -1.7272 4.0905
H 0.3311 -1.8602 -2.7835
H -2.9070 3.7274 2.6708
C -2.1666 3.7122 -0.6258
H -1.6287 1.6272 2.5708
C 0.8518 -2.0166 -1.8276
H -3.2828 5.0654 0.6144
C 1.9006 -3.8993 -2.7521
O 1.1664 -3.3679 -1.6678
Cl 3.2381 -1.4974 -0.5681
H -1.0208 0.1666 -1.4553
H 2.6152 -1.0971 -2.7825
O -0.2421 -0.6427 2.4206
H -2.3137 4.2864 -1.5298
H 1.9765 -4.9694 -2.5879
C -1.7542 2.2287 1.6813
C -0.1970 -0.0567 -0.7832
N -0.4636 0.5934 0.4575
H 2.9068 -3.4763 -2.7988
C 0.6328 -1.0221 3.4621
H -0.9762 2.2469 -1.6266
H 0.5868 1.2194 2.1255
C -2.4873 3.4049 1.7282
C -1.4151 2.5424 -0.6835
H 1.5337 -1.5005 3.0655
C -2.7041 4.1542 0.5752
H -0.9830 -2.0621 -0.6819
SMILES: COCN(c1ccccc1)[C@@H]1C[C@H](OC)[C@H](Cl)S1

33
C11H17N3O2
C 3.2706 -1.8807 -2.0942
H -2.8101 -1.5441 2.9148
N 2.7175 -2.8783 -1.4568
H 4.1547 -1.9346 -2.7048
H 2.1758 1.1171 0.2287
H 2.7861 0.2031 -2.2685
H -3.8816 -0.7769 1.7345
H -0.0826 1.6532 -2.5645
H 0.9926 -2.9398 -0.1748
C -1.7060 0.4624 0.2486
H -2.5428 0.2744 -0.4211
C -2.8675 -1.1403 1.9029
C -1.8510 -0.0298 1.7045
H 0.9733 2.9797 -3.1086
C 0.5666 2.4683 -2.2420
H -0.7801 -1.4093 -0.3243
C 1.2614 1.2649 -0.3497
O -1.9109 2.2290 2.5241
C 1.6320 -2.3366 -0.7941
H -2.2033 0.6800 3.7679
H 0.5533 1.8580 0.2320
H -0.0132 3.1755 -1.6434
H -1.4625 1.5226 0.2330
C -0.4781 -0.4509 0.0944
O 1.6688 1.9759 -1.4974
N 0.6393 0.0057 -0.6963
H -2.6831 -1.9583 1.2069
H -0.1881 -1.5377 2.0734
N 2.5958 -0.7108 -1.8930
C -0.3805 -0.5579 1.6403
C -2.0139 1.0450 2.7400
H 0.3254 0.1661 2.0485
C 1.5423 -0.9947 -1.0609
SMILES: COCN(c1cnc[nH]1)[C@H]1C[C@@](C)(C=O)C1